Calculated tautomeric equilibria (gas phase, 298.15 K, machine-learned potential, ±3 kJ/mol):

tautomer A                      tautomer B                    ΔH (A to B) (kJ/mol)  ΔG (A to B) (kJ/mol)
CC(O)=Nc1ncc(-c2ccccc2)cn1      CC(=O)Nc1ncc(-c2ccccc2)cn1    -33                   -34
C=C(O)Nc1ncc(-c2ccccc2)cn1      CC(=O)Nc1ncc(-c2ccccc2)cn1    -73                   -75
C=C(O)N=c1ncc(-c2ccccc2)c[nH]1  CC(=O)Nc1ncc(-c2ccccc2)cn1    -142                  -144
CC(=O)N=c1ncc(-c2ccccc2)c[nH]1  CC(=O)Nc1ncc(-c2ccccc2)cn1    -48                   -47
N#CC1=C(O)OC(F)C1               N#CC1CC(F)OC1=O               -61                   -60
C=CC1=C2C=CC(C(=O)OC)C=C2N=C1   C=Cc1c[nH]c2cc(C(=O)OC)ccc12  -144                  -143
C=CC1=c2ccc(=C(O)OC)cc2N=C1     C=Cc1c[nH]c2cc(C(=O)OC)ccc12  -177                  -176
C=CC1C=Nc2cc(C(=O)OC)ccc21      C=Cc1c[nH]c2cc(C(=O)OC)ccc12  -59                   -59